# Computed enthalpies of homolysis (gas phase, 298.15 K, some bonds left out, ±0.5 kcal/mol)

## COC1(Cl)CC1Nc1cccc(NC(c2nnns2)[N+](=O)[O-])c1

bond,radicals formed,enthalpy of homolysis (kcal/mol)
C-H,COC1(Cl)CC1Nc1[c]ccc(NC(c2nnns2)[N+](=O)[O-])c1 + hydrogen atom ([H]),116.2
C-H,COC1(Cl)CC1Nc1cc[c]c(NC(c2nnns2)[N+](=O)[O-])c1 + hydrogen atom ([H]),115.2
C-H,COC1(Cl)CC1Nc1c[c]cc(NC(c2nnns2)[N+](=O)[O-])c1 + hydrogen atom ([H]),114.6
C-H,COC1(Cl)CC1Nc1[c]c(NC(c2nnns2)[N+](=O)[O-])ccc1 + hydrogen atom ([H]),113.1
C-H,COC1(Cl)[CH]C1Nc1cccc(NC(c2nnns2)[N+](=O)[O-])c1 + hydrogen atom ([H]),111.6
C-N,COC1(Cl)CC1Nc1c[c]ccc1 + [NH]C(c1nnns1)[N+](=O)[O-],107.8
C-H,[CH2]OC1(Cl)CC1Nc1cccc(NC(c2nnns2)[N+](=O)[O-])c1 + hydrogen atom ([H]),100.9
C-H,COC1(Cl)C[C]1Nc1cccc(NC(c2nnns2)[N+](=O)[O-])c1 + hydrogen atom ([H]),99.6
C-N,COC1(Cl)CC1[NH] + O=[N+]([O-])C(Nc1c[c]ccc1)c1nnns1,99.1
C-O,methoxy radical (C[O]) + O=[N+]([O-])C(Nc1cccc(NC2C[C]2Cl)c1)c1nnns1,95.7
N-H,COC1(Cl)CC1Nc1cccc([N]C(c2nnns2)[N+](=O)[O-])c1 + hydrogen atom ([H]),92.1
C-Cl,CO[C]1CC1Nc1cccc(NC(c2nnns2)[N+](=O)[O-])c1 + chlorine atom ([Cl]),90.2
N-H,COC1(Cl)CC1[N]c1cccc(NC(c2nnns2)[N+](=O)[O-])c1 + hydrogen atom ([H]),89.8
C-C,COC1(Cl)CC1Nc1cccc(N[CH][N+](=O)[O-])c1 + [c]1nnns1,88.2
C-N,COC1(Cl)[CH]C1 + [NH]c1cccc(NC(c2nnns2)[N+](=O)[O-])c1,86.4
C-H,COC1(Cl)CC1Nc1cccc(N[C](c2nnns2)[N+](=O)[O-])c1 + hydrogen atom ([H]),79.9
C-N,COC1(Cl)CC1Nc1cccc([NH])c1 + O=[N+]([O-])[CH]c1nnns1,66.8

## CC(=O)OCNc1ccccc1

bond,radicals formed,enthalpy of homolysis (kcal/mol)
C-H,CC(=O)OCNc1cc[c]cc1 + hydrogen atom ([H]),113.7
C-H,CC(=O)OCNc1[c]cccc1 + hydrogen atom ([H]),113.4
C-H,CC(=O)OCNc1c[c]ccc1 + hydrogen atom ([H]),112.4
C-N,CC(=O)OC[NH] + phenyl radical ([c]1ccccc1),104.1
C-O,acetyl radical (C[C]=O) + [O]CNc1ccccc1,101.9
C-H,[CH2]C(=O)OCNc1ccccc1 + hydrogen atom ([H]),98.6
C-H,CC(=O)O[CH]Nc1ccccc1 + hydrogen atom ([H]),97.3
C-C,methyl radical ([CH3]) + O=[C]OCNc1ccccc1,93.8
N-H,CC(=O)OC[N]c1ccccc1 + hydrogen atom ([H]),92.5
C-O,CC([O])=O + [CH2]Nc1ccccc1,85.3
C-N,[CH2]OC(C)=O + [NH]c1ccccc1,78.0

## CNc1ccc(C)c(COCCCc2ccnnc2)c1

bond,radicals formed,enthalpy of homolysis (kcal/mol)
C-H,CNc1[c]cc(C)c(COCCCc2ccnnc2)c1 + hydrogen atom ([H]),112.6
C-H,CNc1c[c]c(C)c(COCCCc2ccnnc2)c1 + hydrogen atom ([H]),111.6
C-H,CNc1[c]c(COCCCc2ccnnc2)c(C)cc1 + hydrogen atom ([H]),111.3
C-H,CNc1ccc(C)c(COCCCc2[c]cnnc2)c1 + hydrogen atom ([H]),111.2
C-H,CNc1ccc(C)c(COCCCc2c[c]nnc2)c1 + hydrogen atom ([H]),108.9
C-H,CNc1ccc(C)c(COCCCc2[c]nncc2)c1 + hydrogen atom ([H]),108.6
C-C,[CH2]CCOCc1cc(NC)ccc1C + [c]1ccnnc1,106.3
C-N,C[NH] + Cc1cc[c]cc1COCCCc1ccnnc1,102.5
C-C,CNc1c[c]c(C)cc1 + [CH2]OCCCc1ccnnc1,102.1
C-C,CNc1cc[c]c(COCCCc2ccnnc2)c1 + methyl radical ([CH3]),101.1
C-H,CNc1ccc(C)c(COC[CH]Cc2ccnnc2)c1 + hydrogen atom ([H]),100.0
C-H,CNc1ccc(C)c(CO[CH]CCc2ccnnc2)c1 + hydrogen atom ([H]),94.5
C-C,[CH2]OCc1cc(NC)ccc1C + [CH2]Cc1ccnnc1,91.4
N-H,C[N]c1ccc(C)c(COCCCc2ccnnc2)c1 + hydrogen atom ([H]),90.6
C-H,[CH2]Nc1ccc(C)c(COCCCc2ccnnc2)c1 + hydrogen atom ([H]),90.4
C-H,[CH2]c1ccc(NC)cc1COCCCc1ccnnc1 + hydrogen atom ([H]),90.3
C-H,CNc1ccc(C)c(COCC[CH]c2ccnnc2)c1 + hydrogen atom ([H]),90.2
C-O,CNc1ccc(C)c(C[O])c1 + [CH2]CCc1ccnnc1,89.7
C-H,CNc1ccc(C)c([CH]OCCCc2ccnnc2)c1 + hydrogen atom ([H]),87.1
C-O,[CH2]c1cc(NC)ccc1C + [O]CCCc1ccnnc1,76.9
C-N,methyl radical ([CH3]) + Cc1ccc([NH])cc1COCCCc1ccnnc1,73.2

## C#CC(N)C(=O)NCC=O

bond,radicals formed,enthalpy of homolysis (kcal/mol)
C-H,[C]#CC(N)C(=O)NCC=O + hydrogen atom ([H]),133.3
N-H,C#CC(N)C(=O)[N]CC=O + hydrogen atom ([H]),110.9
C-C,[C]#C + N[CH]C(=O)NCC=O,108.2
N-H,C#CC([NH])C(=O)NCC=O + hydrogen atom ([H]),101.6
C-N,C#CC(N)[C]=O + [NH]CC=O,99.3
C-H,C#CC(N)C(=O)NC[C]=O + hydrogen atom ([H]),91.2
C-N,C#CC(N)C([NH])=O + [CH2]C=O,90.7
C-H,C#CC(N)C(=O)N[CH]C=O + hydrogen atom ([H]),80.2
C-C,C#CC(N)C(=O)N[CH2] + formyl radical ([CH]=O),76.9
C-H,C#C[C](N)C(=O)NCC=O + hydrogen atom ([H]),71.0
C-N,C#C[CH]C(=O)NCC=O + amino radical ([NH2]),70.1
C-C,C#C[CH]N + O=[C]NCC=O,69.5

## CC(C)(C)c1ccc2cccc(CO)c2c1

bond,radicals formed,enthalpy of homolysis (kcal/mol)
C-H,CC(C)(C)c1ccc2[c]ccc(CO)c2c1 + hydrogen atom ([H]),113.0
C-H,CC(C)(C)c1ccc2c[c]cc(CO)c2c1 + hydrogen atom ([H]),112.8
C-H,CC(C)(C)c1c[c]c2cccc(CO)c2c1 + hydrogen atom ([H]),112.7
C-H,CC(C)(C)c1ccc2cc[c]c(CO)c2c1 + hydrogen atom ([H]),112.6
C-H,CC(C)(C)c1[c]c2c(CO)cccc2cc1 + hydrogen atom ([H]),111.6
C-H,CC(C)(C)c1[c]cc2cccc(CO)c2c1 + hydrogen atom ([H]),111.3
O-H,CC(C)(C)c1ccc2cccc(C[O])c2c1 + hydrogen atom ([H]),105.6
C-H,[CH2]C(C)(C)c1ccc2cccc(CO)c2c1 + hydrogen atom ([H]),102.0
C-C,CC(C)(C)c1ccc2ccc[c]c2c1 + [CH2]O,99.6
C-C,tert-butyl radical (C[C](C)C) + OCc1cccc2cc[c]cc12,99.1
C-H,CC(C)(C)c1ccc2cccc([CH]O)c2c1 + hydrogen atom ([H]),83.2
C-O,[CH2]c1cccc2ccc(C(C)(C)C)cc12 + hydroxyl radical ([OH]),80.7
C-C,methyl radical ([CH3]) + C[C](C)c1ccc2cccc(CO)c2c1,75.4

## CSc1cnc(C2CC2)cn1

bond,radicals formed,enthalpy of homolysis (kcal/mol)
C-C,CSc1cn[c]cn1 + [CH]1CC1,112.3
C-H,CSc1cnc(C2[CH]C2)cn1 + hydrogen atom ([H]),110.6
C-H,CSc1cnc(C2CC2)[c]n1 + hydrogen atom ([H]),107.5
C-H,CSc1[c]nc(C2CC2)cn1 + hydrogen atom ([H]),106.7
C-H,CSc1cnc([C]2CC2)cn1 + hydrogen atom ([H]),99.8
C-H,[CH2]Sc1cnc(C2CC2)cn1 + hydrogen atom ([H]),94.6
C-S,C[S] + [c]1cnc(C2CC2)cn1,84.5
C-S,methyl radical ([CH3]) + [S]c1cnc(C2CC2)cn1,71.7

## CN(C)C(Cl)CC(F)(F)F

bond,radicals formed,enthalpy of homolysis (kcal/mol)
C-F,CN(C)C(Cl)C[C](F)F + fluorine atom ([F]),126.7
C-H,CN(C)C(Cl)[CH]C(F)(F)F + hydrogen atom ([H]),102.4
C-H,CN(C)[C](Cl)CC(F)(F)F + hydrogen atom ([H]),97.4
C-H,[CH2]N(C)C(Cl)CC(F)(F)F + hydrogen atom ([H]),95.1
C-C,CN(C)[CH]Cl + [CH2]C(F)(F)F,88.1
C-N,methyl radical ([CH3]) + C[N]C(Cl)CC(F)(F)F,84.0
C-N,C[N]C + FC(F)(F)C[CH]Cl,82.8
C-Cl,CN(C)[CH]CC(F)(F)F + chlorine atom ([Cl]),80.6

## CC(=N)OCC(N)=O

bond,radicals formed,enthalpy of homolysis (kcal/mol)
N-H,CC(=N)OCC([NH])=O + hydrogen atom ([H]),115.1
C-N,CC(=N)OC[C]=O + amino radical ([NH2]),99.9
N-H,CC(=[N])OCC(N)=O + hydrogen atom ([H]),98.9
C-O,C[C]=N + NC(=O)C[O],96.7
C-H,[CH2]C(=N)OCC(N)=O + hydrogen atom ([H]),96.3
C-C,methyl radical ([CH3]) + N=[C]OCC(N)=O,95.8
C-H,CC(=N)O[CH]C(N)=O + hydrogen atom ([H]),92.4
C-C,[CH2]OC(C)=N + N[C]=O,86.2
C-O,CC(=N)[O] + [CH2]C(N)=O,76.2